# Calculated bonds broken and formed (isolated molecules, 298.15 K, bond dissociation enthalpies in kcal/mol, machine-learned potential, ±0.6 kcal/mol)

COC(=O)c1cccc(C(=O)OCOC(C)=O)c1 + water (O) -> CC(=O)OCOC(=O)c1cccc(O)c1 + methyl formate (COC=O)
Broken: C-C in COC(=O)c1cccc(C(=O)OCOC(C)=O)c1 107.8, O-H in water (O) 118.6
Formed: C-O in CC(=O)OCOC(=O)c1cccc(O)c1 111.9, C-H in methyl formate (COC=O) 99.4
ΔH = 226.4 - 211.3 = 15.1 kcal/mol

COCOC(=O)c1cccc(C(=O)O)c1 + hydrogen sulfide (S) -> COCOC(=O)c1cccc(S)c1 + formic acid (O=CO)
Broken: C-C in COCOC(=O)c1cccc(C(=O)O)c1 106.6, S-H in hydrogen sulfide (S) 90.9
Formed: C-S in COCOC(=O)c1cccc(S)c1 87.8, C-H in formic acid (O=CO) 98.4
ΔH = 197.5 - 186.2 = 11.3 kcal/mol